## Computed vibrations (gas phase, harmonic)

### O=C(NCCc1cnc([N+](=O)[O-])[nH]1)c1ccncc1, C11H11N5O3

Harmonic vibrations (cm^-1): 15, 31, 38, 60, 83, 92, 131, 162, 175, 196, 234, 289, 316, 339, 370, 382, 416, 426, 490, 513, 549, 553, 637, 660, 663, 674, 685, 724, 762, 770, 808, 837, 847, 852, 857, 895, 899, 954, 986, 1007, 1008, 1011, 1039, 1076, 1089, 1092, 1106, 1180, 1184, 1221, 1240, 1243, 1258, 1273, 1300, 1320, 1356, 1367, 1387, 1408, 1439, 1447, 1465, 1488, 1502, 1526, 1534, 1569, 1603, 1605, 1607, 1646, 1715, 3038, 3069, 3080, 3131, 3175, 3186, 3192, 3211, 3256, 3405, 3642
Zero-point energy: 143.0 kcal/mol
Entropy at 298.15 K (vibrations below 60 cm^-1 counted as 60): 538.6 J/(mol K)
Rotational constants (GHz): 0.553, 0.256, 0.201

### O=C(NCCc1csc(NO)c1)[C@]12CCCC[C@H]1NCN2, C14H22N4O2S

Harmonic vibrations (cm^-1): 8, 13, 28, 41, 70, 77, 92, 107, 150, 175, 194, 211, 233, 250, 268, 283, 330, 335, 337, 351, 367, 391, 407, 422, 479, 480, 504, 523, 560, 580, 614, 644, 649, 674, 726, 730, 765, 768, 786, 813, 828, 836, 849, 860, 873, 880, 887, 908, 932, 940, 960, 969, 998, 1002, 1021, 1047, 1058, 1066, 1076, 1091, 1100, 1124, 1139, 1156, 1173, 1183, 1194, 1205, 1207, 1242, 1246, 1266, 1284, 1296, 1314, 1318, 1351, 1356, 1369, 1376, 1384, 1386, 1389, 1389, 1397, 1406, 1425, 1450, 1468, 1479, 1483, 1485, 1489, 1490, 1496, 1507, 1525, 1543, 1562, 1616, 1714, 3001, 3007, 3021, 3044, 3045, 3051, 3052, 3058, 3060, 3079, 3099, 3106, 3107, 3121, 3122, 3232, 3240, 3486, 3505, 3533, 3584, 3825
Zero-point energy: 230.0 kcal/mol
Entropy at 298.15 K (vibrations below 60 cm^-1 counted as 60): 608.1 J/(mol K)
Rotational constants (GHz): 0.520, 0.156, 0.153